Bonds broken and formed, calculated (gas phase, 298.15 K, bond dissociation enthalpies in kcal/mol, ±0.5 kcal/mol)

N#CC1CCC(C(=O)O)C1 + OO -> N#CO + O=C(O)C1CCC(O)C1: ΔH -44.9 kcal/mol
  broken: C-C in N#CC1CCC(C(=O)O)C1 117.8, O-O in OO 50.1
  formed: C-O in N#CO 117.6, C-O in O=C(O)C1CCC(O)C1 95.2